Distorted molecules: computed positions (Å), relaxed positions (Å), forces (eV/Å, ±0.009) and work on the way back, half of force times distance (eV); atoms in the order of the SMILES, hydrogens last

## C=CC[C@H](O)/C=C/CN

{"atoms": ["C", "C", "C", "C", "O", "C", "C", "C", "N", "H", "H", "H", "H", "H", "H", "H", "H", "H", "H", "H", "H", "H"],
 "positions": [[2.236, -0.146, 3.356], [1.067, 0.232, 2.837], [0.87, 0.635, 1.41], [0.132, -0.457, 0.626], [0.815, -1.637, 0.453], [-0.06, -0.061, -0.8], [-1.246, 0.208, -1.343], [-1.44, 0.638, -2.761], [-2.378, -0.267, -3.426], [3.142, -0.131, 2.763], [2.32, -0.461, 4.386], [0.179, 0.205, 3.461], [1.834, 0.812, 0.932], [0.286, 1.555, 1.351], [-0.849, -0.621, 1.086], [1.214, -1.793, 1.526], [0.846, 0.017, -1.393], [-2.15, 0.096, -0.752], [-0.463, 0.708, -3.25], [-1.884, 1.636, -2.78], [-2.564, 0.046, -4.368], [-1.972, -1.191, -3.494]],
 "relaxed_positions": [[2.236, -0.146, 3.356], [1.067, 0.232, 2.837], [0.87, 0.635, 1.41], [0.132, -0.457, 0.626], [0.882, -1.664, 0.632], [-0.06, -0.061, -0.8], [-1.246, 0.208, -1.343], [-1.44, 0.638, -2.761], [-2.378, -0.267, -3.426], [3.142, -0.131, 2.763], [2.32, -0.461, 4.386], [0.179, 0.205, 3.461], [1.834, 0.812, 0.932], [0.286, 1.555, 1.351], [-0.849, -0.621, 1.086], [1.214, -1.793, 1.526], [0.846, 0.017, -1.393], [-2.15, 0.096, -0.752], [-0.463, 0.708, -3.25], [-1.884, 1.636, -2.78], [-2.564, 0.046, -4.368], [-1.972, -1.191, -3.494]],
 "forces": [[0.009, -0.05, -0.029], [-0.009, -0.043, -0.068], [0.211, -0.224, 0.077], [-1.083, 1.235, -1.3], [2.885, -1.869, 5.989], [-0.564, 0.885, -0.164], [-0.013, 0.046, -0.094], [-0.016, -0.065, 0.01], [-0.022, 0.007, -0.035], [-0.006, 0.007, 0.004], [0.008, -0.009, 0.016], [-0.003, 0.0, 0.005], [0.026, 0.015, -0.001], [-0.043, -0.049, -0.028], [-0.037, 0.011, 0.099], [-1.363, 0.105, -4.536], [-0.001, -0.014, 0.053], [0.006, 0.026, 0.002], [0.011, 0.002, -0.008], [0.002, -0.01, 0.011], [-0.002, -0.006, -0.011], [0.003, -0.003, 0.007]],
 "work": [[0.0], [0.0], [0.0], [0.0], [0.658], [0.0], [0.0], [0.0], [0.0], [0.0], [0.0], [0.0], [0.0], [0.0], [0.0], [0.0], [0.0], [0.0], [0.0], [0.0], [0.0], [0.0]]}

Sum of the work: 0.658 eV. Energy above the relaxed shape: 0.781 eV

## CO/C(CC(F)(F)F)=N/Cc1cccs1

{"atoms": ["C", "O", "C", "C", "C", "F", "F", "F", "N", "C", "C", "C", "C", "C", "S", "H", "H", "H", "H", "H", "H", "H", "H", "H", "H"],
 "positions": [[-3.196, -1.387, -0.107], [-2.171, -1.189, 0.868], [-0.958, -0.887, 0.38], [0.028, -0.721, 1.508], [0.655, -2.022, 1.944], [1.321, -2.616, 0.943], [1.534, -1.81, 2.929], [-0.244, -2.898, 2.391], [-0.764, -0.756, -0.865], [0.567, -0.398, -1.341], [0.849, 1.069, -1.193], [2.03, 1.661, -0.845], [1.959, 3.083, -0.841], [0.718, 3.537, -1.18], [-0.58, 1.991, -1.57], [-4.087, -1.634, 0.46], [-2.925, -2.199, -0.78], [-3.343, -0.482, -0.69], [-0.489, -0.308, 2.371], [0.83, -0.045, 1.221], [1.36, -0.954, -0.837], [0.608, -0.674, -2.394], [2.921, 1.098, -0.606], [2.784, 3.732, -0.59], [0.378, 4.557, -1.245]],
 "relaxed_positions": [[-3.196, -1.387, -0.107], [-2.171, -1.189, 0.868], [-0.958, -0.887, 0.38], [0.028, -0.721, 1.508], [0.655, -2.022, 1.944], [1.321, -2.616, 0.943], [1.534, -1.81, 2.929], [-0.244, -2.898, 2.391], [-0.764, -0.756, -0.865], [0.567, -0.398, -1.341], [0.849, 1.069, -1.193], [2.03, 1.661, -0.845], [1.959, 3.083, -0.841], [0.718, 3.537, -1.18], [-0.363, 2.249, -1.504], [-4.087, -1.634, 0.46], [-2.925, -2.199, -0.78], [-3.343, -0.482, -0.69], [-0.489, -0.308, 2.371], [0.83, -0.045, 1.221], [1.36, -0.954, -0.837], [0.608, -0.674, -2.394], [2.921, 1.098, -0.606], [2.784, 3.732, -0.59], [0.378, 4.557, -1.245]],
 "forces": [[0.001, -0.03, -0.005], [0.013, 0.009, 0.002], [-0.025, -0.042, -0.004], [0.017, -0.011, 0.016], [-0.01, -0.018, -0.024], [0.002, 0.003, 0.009], [0.003, 0.011, 0.01], [-0.006, 0.004, 0.002], [0.037, -0.017, 0.008], [0.655, -0.417, 0.19], [-0.605, -1.216, -0.19], [-0.678, -0.447, -0.209], [-1.542, 0.063, -0.429], [-1.25, -1.222, -0.417], [3.772, 3.483, 1.15], [0.014, 0.008, -0.011], [-0.005, 0.016, 0.016], [-0.004, 0.013, -0.005], [0.0, 0.005, -0.002], [-0.005, -0.001, -0.006], [-0.017, -0.129, -0.004], [-0.002, 0.018, 0.0], [-0.068, -0.073, -0.02], [-0.069, 0.101, -0.006], [-0.23, -0.109, -0.068]],
 "work": [[0.0], [0.0], [0.0], [0.0], [0.0], [0.0], [0.0], [0.0], [0.0], [0.0], [0.0], [0.0], [0.0], [0.0], [0.897], [0.0], [0.0], [0.0], [0.0], [0.0], [0.0], [0.0], [0.0], [0.0], [0.0]]}

Sum of the work: 0.897 eV. Energy above the relaxed shape: 1.118 eV

## COc1ccc(/C=C\C=N/SC)cc1

{"atoms": ["C", "O", "C", "C", "C", "C", "C", "C", "C", "N", "S", "C", "C", "C", "H", "H", "H", "H", "H", "H", "H", "H", "H", "H", "H", "H", "H"],
 "positions": [[1.969, -1.842, 4.109], [0.574, -1.739, 4.004], [0.107, -1.05, 2.93], [-1.236, -0.952, 2.866], [-1.899, -0.324, 1.825], [-1.127, 0.222, 0.79], [-1.816, 0.939, -0.329], [-1.417, 1.025, -1.633], [-0.255, 0.334, -2.215], [0.266, 0.585, -3.336], [-0.297, 1.861, -4.238], [0.724, 1.558, -5.701], [0.271, 0.173, 0.897], [0.904, -0.506, 1.92], [2.417, -2.343, 3.26], [2.173, -2.431, 5.006], [2.476, -0.886, 4.199], [-1.873, -1.436, 3.645], [-2.962, -0.24, 1.806], [-2.727, 1.43, -0.047], [-2.011, 1.651, -2.301], [0.152, -0.543, -1.658], [1.777, 1.631, -5.434], [0.538, 0.56, -6.117], [0.47, 2.353, -6.42], [0.866, 0.67, 0.165], [1.954, -0.488, 2.007]],
 "relaxed_positions": [[1.993, -1.85, 4.113], [0.585, -1.742, 4.011], [0.095, -1.071, 2.939], [-1.296, -0.982, 2.862], [-1.889, -0.318, 1.806], [-1.12, 0.26, 0.783], [-1.802, 0.938, -0.322], [-1.404, 1.019, -1.607], [-0.272, 0.318, -2.187], [0.272, 0.543, -3.334], [-0.281, 1.842, -4.262], [0.737, 1.536, -5.702], [0.268, 0.187, 0.894], [0.881, -0.473, 1.956], [2.41, -2.371, 3.25], [2.183, -2.427, 5.012], [2.458, -0.867, 4.205], [-1.889, -1.437, 3.643], [-2.968, -0.253, 1.757], [-2.741, 1.416, -0.063], [-2.009, 1.603, -2.292], [0.145, -0.519, -1.638], [1.789, 1.602, -5.439], [0.513, 0.56, -6.123], [0.491, 2.312, -6.426], [0.89, 0.678, 0.159], [1.957, -0.501, 2.008]],
 "forces": [[0.538, -0.421, 0.523], [0.216, 0.179, -0.025], [1.599, -0.493, 0.022], [-3.441, -0.568, 0.761], [1.387, 0.191, -0.354], [-0.393, 0.758, -0.672], [1.043, -0.605, -0.332], [0.017, -0.058, 0.903], [-0.954, -0.825, 1.967], [0.888, -0.221, -0.978], [0.102, 0.356, -0.82], [-0.077, 0.097, -0.035], [-0.556, -0.275, -0.228], [-0.956, 0.286, 0.619], [-0.068, -0.288, -0.315], [-0.1, 0.151, -0.195], [-0.169, 0.368, 0.132], [0.872, 0.486, -0.525], [-0.521, -0.077, 0.016], [-0.366, 0.181, 0.022], [0.138, -0.215, 0.089], [-0.274, 0.747, -0.447], [-0.091, 0.081, 0.016], [-0.136, 0.421, 0.107], [0.085, -0.405, 0.2], [0.268, 0.237, -0.379], [0.951, -0.084, -0.073]],
 "work": [[0.009], [0.001], [-0.004], [0.11], [0.011], [0.015], [0.006], [0.012], [0.042], [0.006], [0.007], [-0.002], [-0.001], [0.027], [0.006], [-0.001], [0.005], [-0.007], [0.002], [0.001], [0.006], [0.005], [-0.002], [0.001], [0.009], [0.005], [0.002]]}

Sum of the work: 0.274 eV. Energy above the relaxed shape: 0.275 eV

## O=C=C(CC1CC1)c1ccccc1

{"atoms": ["O", "C", "C", "C", "C", "C", "C", "C", "C", "C", "C", "C", "C", "H", "H", "H", "H", "H", "H", "H", "H", "H", "H", "H", "H"],
 "positions": [[2.772, -0.9, -0.977], [1.679, -0.586, -0.567], [0.488, -0.268, -0.096], [-0.826, -0.657, -0.9], [-0.32, -1.409, -2.157], [0.105, -0.699, -3.308], [-1.19, -1.297, -3.381], [0.294, 0.383, 1.22], [-0.921, 0.818, 1.711], [-0.991, 1.387, 2.902], [0.081, 1.696, 3.672], [1.366, 1.311, 3.203], [1.464, 0.677, 2.033], [-1.221, 0.302, -1.119], [-1.428, -1.155, -0.295], [-0.068, -2.484, -1.997], [0.89, -1.213, -3.958], [0.182, 0.397, -3.3], [-1.404, -2.161, -3.936], [-2.083, -0.585, -3.29], [-1.75, 0.496, 1.092], [-1.935, 1.744, 3.234], [-0.036, 2.141, 4.734], [2.298, 1.52, 3.797], [2.495, 0.426, 1.659]],
 "relaxed_positions": [[2.726, -0.861, -0.946], [1.667, -0.592, -0.547], [0.47, -0.287, -0.076], [-0.74, -0.632, -0.917], [-0.393, -1.418, -2.152], [0.153, -0.688, -3.347], [-1.235, -1.269, -3.383], [0.358, 0.389, 1.224], [-0.897, 0.763, 1.712], [-1.019, 1.402, 2.943], [0.105, 1.68, 3.708], [1.361, 1.315, 3.229], [1.487, 0.677, 2.005], [-1.246, 0.292, -1.212], [-1.446, -1.197, -0.304], [0.012, -2.405, -1.969], [0.921, -1.167, -3.936], [0.243, 0.385, -3.267], [-1.403, -2.142, -3.993], [-2.066, -0.58, -3.335], [-1.785, 0.56, 1.132], [-2.0, 1.679, 3.301], [0.007, 2.174, 4.664], [2.246, 1.526, 3.812], [2.472, 0.397, 1.653]],
 "forces": [[-3.267, 1.037, 1.166], [2.883, -0.963, -0.942], [-1.709, -0.304, 0.47], [6.252, 1.65, -2.649], [-2.851, -1.997, 2.845], [4.103, 1.114, -3.325], [-3.73, 1.665, 0.71], [3.066, 0.444, 0.447], [0.512, -2.779, -3.865], [-1.597, 2.114, 2.61], [1.789, 0.349, 2.451], [0.195, 1.333, 2.749], [0.46, -1.329, -3.105], [-0.812, 0.741, -0.724], [-2.692, -2.55, 2.456], [0.444, 1.251, 0.073], [-0.9, 1.045, 1.034], [0.066, -0.601, 0.144], [0.021, -0.882, -0.732], [1.354, -1.192, -0.155], [-0.508, 0.62, 0.445], [-0.779, -0.021, 0.36], [0.144, -0.637, -2.119], [-1.204, -0.176, -0.612], [-1.237, 0.065, 0.269]],
 "work": [[0.113], [-0.024], [0.023], [0.312], [0.12], [0.169], [0.107], [0.1], [0.081], [0.092], [0.063], [0.038], [0.049], [0.04], [0.067], [0.068], [0.021], [0.008], [0.012], [0.012], [0.038], [0.038], [0.067], [0.026], [0.012]]}

Sum of the work: 1.653 eV. Energy above the relaxed shape: 1.637 eV